Computed electron affinities of radicals (gas phase, 298.15 K, machine-learned potential, ±2 kJ/mol)

{"radical": "COC(=O)CC=Cc1cccc(C[NH])c1", "anion": "COC(=O)CC=Cc1cccc(C[NH-])c1", "electron_affinity_kj_per_mol": 107}
{"radical": "[NH]Cc1ccc2cc(C(=O)O)oc2c1", "anion": "[NH-]Cc1ccc2cc(C(=O)O)oc2c1", "electron_affinity_kj_per_mol": 139}
{"radical": "CC(=O)[C]1CCCCC1F", "anion": "CC(=O)[C-]1CCCCC1F", "electron_affinity_kj_per_mol": 192}
{"radical": "COC(=O)[CH]C=Cc1cccc(CN)c1", "anion": "COC(=O)[CH-]C=Cc1cccc(CN)c1", "electron_affinity_kj_per_mol": 192}
{"radical": "[CH2]C(=O)C1CCCCC1F", "anion": "[CH2-]C(=O)C1CCCCC1F", "electron_affinity_kj_per_mol": 206}
{"radical": "N#C[CH]C(c1ccccc1)c1ccc(C#N)cc1", "anion": "N#C[CH-]C(c1ccccc1)c1ccc(C#N)cc1", "electron_affinity_kj_per_mol": 214}
{"radical": "[S]c1ccnnc1", "anion": "[S-]c1ccnnc1", "electron_affinity_kj_per_mol": 306}
{"radical": "NCC1=CC=C(C(=O)O)[N]1", "anion": "NCc1ccc(C(=O)O)[n-]1", "electron_affinity_kj_per_mol": 314}
{"radical": "COc1nnc(CC2([O])CSCSC2N)c(Cl)n1", "anion": "COc1nnc(CC2([O-])CSCSC2N)c(Cl)n1", "electron_affinity_kj_per_mol": 316}
{"radical": "NCc1ccc(C([O])=O)[nH]1", "anion": "NCc1ccc(C(=O)[O-])[nH]1", "electron_affinity_kj_per_mol": 352}
{"radical": "NCc1ccc2cc(C([O])=O)oc2c1", "anion": "NCc1ccc2cc(C(=O)[O-])oc2c1", "electron_affinity_kj_per_mol": 377}
{"radical": "COC(=O)[N]S(=O)(=O)c1ccccc1C=O", "anion": "COC(=O)[N-]S(=O)(=O)c1ccccc1C=O", "electron_affinity_kj_per_mol": 439}